**Reaction enthalpies from bond strengths (computed, isolated molecules, 298.15 K, bond dissociation enthalpies in kcal/mol, ±0.5 kcal/mol)**

NCCOC(=O)NCF + C -> CCCOC(=O)NCF + N; broken C-N in NCCOC(=O)NCF 87.5, C-H in C 104.7; formed C-C in CCCOC(=O)NCF 90.8, N-H in N 107.2; ΔH 192.2 - 198.0 = -5.8 kcal/mol